# Calculated proton affinities (gas phase, 298.15 K, ±0.5 kcal/mol)

## Cc1nc(-c2ccccc2)co1

ion formed               atom  proton affinity (kcal/mol)
Cc1[nH+]c(-c2ccccc2)co1  N     220.4

## Cc1nc(Br)co1

ion formed        atom  proton affinity (kcal/mol)
Cc1[nH+]c(Br)co1  N     211.5

## Cc1nc(C#N)co1

ion formed         atom  proton affinity (kcal/mol)
Cc1[nH+]c(C#N)co1  N     201.9
Cc1nc(C#[NH+])co1  N     189.9

## Cc1nc(C(C)C)co1

ion formed           atom  proton affinity (kcal/mol)
Cc1[nH+]c(C(C)C)co1  N     221.8